Acidities, calculated (isolated molecules, 298.15 K, ±0.5 kcal/mol)

O=[N+]([O-])c1cc(O)[nH]n1:

{"ion_formed": "O=[N+]([O-])c1cc([O-])[nH]n1", "atom": "O", "deprotonation_enthalpy_kcal_per_mol": 322.2}
{"ion_formed": "O=[N+]([O-])c1cc(O)[n-]n1", "atom": "N", "deprotonation_enthalpy_kcal_per_mol": 327.0}

C#CCSCC(N)=O:

{"ion_formed": "C#CCSCC([NH-])=O", "atom": "N", "deprotonation_enthalpy_kcal_per_mol": 353.5}
{"ion_formed": "C#CCS[CH-]C(N)=O", "atom": "C", "deprotonation_enthalpy_kcal_per_mol": 357.2}
{"ion_formed": "[C-]#CCSCC(N)=O", "atom": "C", "deprotonation_enthalpy_kcal_per_mol": 359.8}

NCNC(=O)c1cccc(Cc2ccccc2)c1:

{"ion_formed": "NC[N-]C(=O)c1cccc(Cc2ccccc2)c1", "atom": "N", "deprotonation_enthalpy_kcal_per_mol": 349.0}
{"ion_formed": "[NH-]CNC(=O)c1cccc(Cc2ccccc2)c1", "atom": "N", "deprotonation_enthalpy_kcal_per_mol": 380.5}

CC(=O)c1nc(Cc2ncno2)nc(C(Cl)C(F)(F)F)c1N(C)C:

{"ion_formed": "[CH2-]C(=O)c1nc(Cc2ncno2)nc(C(Cl)C(F)(F)F)c1N(C)C", "atom": "C", "deprotonation_enthalpy_kcal_per_mol": 344.1}

CN(C)C(O)C=CC=O:

{"ion_formed": "CN(C)C([O-])C=CC=O", "atom": "O", "deprotonation_enthalpy_kcal_per_mol": 354.8}

CCC=CC=CC=CCC(=O)O:

{"ion_formed": "CCC=CC=CC=CCC(=O)[O-]", "atom": "O", "deprotonation_enthalpy_kcal_per_mol": 340.7}
{"ion_formed": "CCC=CC=CC=C[CH-]C(=O)O", "atom": "C", "deprotonation_enthalpy_kcal_per_mol": 342.9}